# Computed conformers (isolated molecules, atoms numbered as in the SMILES, hydrogens last, from a machine-learned potential, ±0.4 kJ/mol)

## C[Si](C)(C)COC(=O)CC(=O)O

conformer: shape, ΔE (kJ/mol)
- 1: C1-Si2-C5-O6 54°; Si2-C5-O6-C7 89°; C5-O6-C7-O8 5°; O6-C7-C9-C10 81°; C7-C9-C10-O11 -3°, 0.00
- 2: C1-Si2-C5-O6 53°; Si2-C5-O6-C7 -94°; C5-O6-C7-O8 0°; O6-C7-C9-C10 -154°; C7-C9-C10-O11 159°; hydrogen bond O12-H···O8 1.76 Å, 0.23
- 3: C1-Si2-C5-O6 60°; Si2-C5-O6-C7 -180°; C5-O6-C7-O8 0°; O6-C7-C9-C10 180°; C7-C9-C10-O11 -180°; hydrogen bond O12-H···O8 1.74 Å, 0.72
- 4: C1-Si2-C5-O6 -61°; Si2-C5-O6-C7 -94°; C5-O6-C7-O8 -3°; O6-C7-C9-C10 -47°; C7-C9-C10-O11 128°, 3.65

## C[Si](C)(C)COC(=O)CC(N)=O

- 1: C1-Si2-C5-O6 -66°; Si2-C5-O6-C7 -94°; C5-O6-C7-O8 -2°; O6-C7-C9-C10 -132°; C7-C9-C10-N11 -38°; hydrogen bond N11-H···O8 2.03 Å, 0.00
- 2: C1-Si2-C5-O6 175°; Si2-C5-O6-C7 -95°; C5-O6-C7-O8 -1°; O6-C7-C9-C10 -137°; C7-C9-C10-N11 -35°; hydrogen bond N11-H···O8 2.01 Å, 0.09
- 3: C1-Si2-C5-O6 -62°; Si2-C5-O6-C7 -179°; C5-O6-C7-O8 -1°; O6-C7-C9-C10 148°; C7-C9-C10-N11 33°; hydrogen bond N11-H···O8 1.99 Å, 0.52
- 4: C1-Si2-C5-O6 -176°; Si2-C5-O6-C7 96°; C5-O6-C7-O8 2°; O6-C7-C9-C10 -141°; C7-C9-C10-N11 -34°; hydrogen bond N11-H···O8 2.01 Å, 1.08
- 5: C1-Si2-C5-O6 68°; Si2-C5-O6-C7 -88°; C5-O6-C7-O8 -6°; O6-C7-C9-C10 -79°; C7-C9-C10-N11 180°, 9.45

## C[Si](C)(C)COC(=O)CCC#N

- 1: C1-Si2-C5-O6 -175°; Si2-C5-O6-C7 -92°; C5-O6-C7-O8 -1°; O6-C7-C9-C10 -145°; C7-C9-C10-C11 66°, 0.00
- 2: C1-Si2-C5-O6 -60°; Si2-C5-O6-C7 180°; C5-O6-C7-O8 0°; O6-C7-C9-C10 180°; C7-C9-C10-C11 180°, 0.36
- 3: C1-Si2-C5-O6 -66°; Si2-C5-O6-C7 -94°; C5-O6-C7-O8 -2°; O6-C7-C9-C10 -22°; C7-C9-C10-C11 -61°, 0.69
- 4: C1-Si2-C5-O6 57°; Si2-C5-O6-C7 -95°; C5-O6-C7-O8 -1°; O6-C7-C9-C10 -178°; C7-C9-C10-C11 -180°, 0.82
- 5: C1-Si2-C5-O6 -63°; Si2-C5-O6-C7 -95°; C5-O6-C7-O8 -1°; O6-C7-C9-C10 162°; C7-C9-C10-C11 -71°, 3.46

## C[Si](C)(C)COC(=O)Cc1ccccc1

- 1: C1-Si2-C5-O6 58°; Si2-C5-O6-C7 -95°; C5-O6-C7-O8 -6°; O6-C7-C9-C10 -83°; C7-C9-C10-C11 -84°, 0.00
- 2: C1-Si2-C5-O6 61°; Si2-C5-O6-C7 -161°; C5-O6-C7-O8 -4°; O6-C7-C9-C10 -74°; C7-C9-C10-C11 -76°, 5.07
- 3: C1-Si2-C5-O6 178°; Si2-C5-O6-C7 -168°; C5-O6-C7-O8 -4°; O6-C7-C9-C10 -76°; C7-C9-C10-C11 97°, 5.23
- 4: C1-Si2-C5-O6 -57°; Si2-C5-O6-C7 -180°; C5-O6-C7-O8 -2°; O6-C7-C9-C10 -85°; C7-C9-C10-C11 -78°, 5.98